## Conformers (computed, gas phase, atoms numbered as in the SMILES, hydrogens last, from a machine-learned potential, ±0.1 kcal/mol)

### CC(C)c1ccc2cc(C3CC3)oc2c1

conformer  shape                                  relative energy (kcal/mol)
1          C1-C2-C4-C5 -62°; C8-C9-C10-C11 -149°  0.00
2          C1-C2-C4-C5 59°; C8-C9-C10-C11 19°     0.78
3          C1-C2-C4-C5 -122°; C8-C9-C10-C11 16°   0.82
4          C1-C2-C4-C5 -118°; C8-C9-C10-C11 -35°  1.55

### COC[C@@H](N)C(=O)NCOc1ccccc1

conformer  shape                                                                                                                                                        relative energy (kcal/mol)
1          C1-O2-C3-C4 180°; O2-C3-C4-N5 59°; C3-C4-N5-H23 -67°; C3-C4-C6-O7 35°; C4-C6-N8-C9 177°                                                                      0.00
2          C1-O2-C3-C4 76°; O2-C3-C4-N5 56°; C3-C4-N5-H23 -35°; C3-C4-C6-O7 75°; C4-C6-N8-C9 172°; hydrogen bond N8-H···N5 2.15 Å                                       0.15
3          C1-O2-C3-C4 171°; O2-C3-C4-N5 166°; C3-C4-N5-H23 106°; C3-C4-C6-O7 -118°; C4-C6-N8-C9 -165°; hydrogen bond N5-H···O7 2.17 Å; hydrogen bond N8-H···O2 2.01 Å  1.06
4          C1-O2-C3-C4 -180°; O2-C3-C4-N5 60°; C3-C4-N5-H23 -159°; C3-C4-C6-O7 72°; C4-C6-N8-C9 169°                                                                    1.65
5          C1-O2-C3-C4 84°; O2-C3-C4-N5 58°; C3-C4-N5-H23 47°; C3-C4-C6-O7 36°; C4-C6-N8-C9 175°                                                                        3.67

### COc1ccc(N(CF)C(=O)O)cc1

conformer  shape                                                                                         relative energy (kcal/mol)
1          C1-O2-C3-C4 0°; C5-C6-N7-C8 -57°; C6-N7-C8-F9 81°; C6-N7-C10-O11 -178°; N7-C10-O12-H22 -180°  0.00
2          C1-O2-C3-C4 0°; C5-C6-N7-C8 119°; C6-N7-C8-F9 82°; C6-N7-C10-O11 -177°; N7-C10-O12-H22 -180°  0.16
3          C1-O2-C3-C4 1°; C5-C6-N7-C8 -43°; C6-N7-C8-F9 85°; C6-N7-C10-O11 4°; N7-C10-O12-H22 -180°     0.43
4          C1-O2-C3-C4 1°; C5-C6-N7-C8 136°; C6-N7-C8-F9 86°; C6-N7-C10-O11 4°; N7-C10-O12-H22 -180°     0.50

### C[C@@](O)(C#N)c1ccc(F)cc1

conformer  shape                                relative energy (kcal/mol)
1          C1-C2-O3-H16 -178°; C1-C2-C6-C7 76°  0.00
2          C1-C2-O3-H16 56°; C1-C2-C6-C7 96°    1.12
3          C1-C2-O3-H16 -76°; C1-C2-C6-C7 175°  2.90